# Computed reaction enthalpies from bond strengths (gas phase, 298.15 K, bond dissociation enthalpies in kcal/mol, ±0.5 kcal/mol)

C=CCC(C)(C)C#N + hydrogen chloride (Cl) -> chloromethane (CCl) + C=CCC(C)C#N: ΔH 9.9 kcal/mol
  broken: C-C in C=CCC(C)(C)C#N 80.8, Cl-H in hydrogen chloride (Cl) 103.0
  formed: C-Cl in chloromethane (CCl) 83.6, C-H in C=CCC(C)C#N 90.3

CNc1nnc[nH]1 + hydrogen ([H][H]) -> Nc1nnc[nH]1 + methane (C): ΔH -19.2 kcal/mol
  broken: N-C in CNc1nnc[nH]1 69.5, H-H in hydrogen ([H][H]) 104.1
  formed: N-H in Nc1nnc[nH]1 88.1, C-H in methane (C) 104.7

C#CCC(O)OC + chlorine (ClCl) -> C#CCC(O)OCCl + hydrogen chloride (Cl): ΔH -32.1 kcal/mol
  broken: C-H in C#CCC(O)OC 97.1, Cl-Cl in chlorine (ClCl) 57.8
  formed: C-Cl in C#CCC(O)OCCl 84.0, H-Cl in hydrogen chloride (Cl) 103.0

CC(O)CC#N + bromine (BrBr) -> bromomethane (CBr) + N#CCC(O)Br: ΔH -2.9 kcal/mol
  broken: C-C in CC(O)CC#N 89.0, Br-Br in bromine (BrBr) 46.0
  formed: C-Br in bromomethane (CBr) 70.2, C-Br in N#CCC(O)Br 67.7

C=CC=NCF + hydrogen fluoride (F) -> C=CC=NC(F)F + hydrogen ([H][H]): ΔH 11.5 kcal/mol
  broken: C-H in C=CC=NCF 79.2, F-H in hydrogen fluoride (F) 136.3
  formed: C-F in C=CC=NC(F)F 99.9, H-H in hydrogen ([H][H]) 104.1

NCN=CCC(N)=O + chlorine (ClCl) -> NCN=CC(Cl)C(N)=O + hydrogen chloride (Cl): ΔH -25.3 kcal/mol
  broken: C-H in NCN=CCC(N)=O 86.0, Cl-Cl in chlorine (ClCl) 57.8
  formed: C-Cl in NCN=CC(Cl)C(N)=O 66.1, H-Cl in hydrogen chloride (Cl) 103.0

Cc1nc(C=O)cs1 + hydrogen chloride (Cl) -> O=Cc1csc(Cl)n1 + methane (C): ΔH 10.4 kcal/mol
  broken: C-C in Cc1nc(C=O)cs1 105.3, Cl-H in hydrogen chloride (Cl) 103.0
  formed: C-Cl in O=Cc1csc(Cl)n1 93.2, C-H in methane (C) 104.7